# Reaction thermochemistry (computed, isolated molecules, 298.15 K, ±0.7 kcal/mol)

reaction                                                                                    type                                                   ΔH (kcal/mol)  ΔG (kcal/mol)
NC(=O)CS(=O)(=O)NCc1ccccc1 + O -> N + O=C(O)CS(=O)(=O)NCc1ccccc1                            hydrolysis of the C(=O)-N bond                         2.8            3.0
NC(=O)CS(=O)(=O)NCc1ccccc1 + O[N+](=O)[O-] -> NC(=O)CS(=O)(=O)NCc1cccc([N+](=O)[O-])c1 + O  nitration of the aromatic ring with nitric acid        -30.1          -28.1
NCCNS(=O)(=O)CC(=O)O -> CS(=O)(=O)NCCN + O=C=O                                              loss of carbon dioxide                                 -9.8           -20.9
NCCNS(=O)(=O)CC(=O)O + CO -> COC(=O)CS(=O)(=O)NCCN + O                                      esterification with methanol                           -5.8           -4.5
NCCNS(=O)(=O)CC(F)(F)F + C -> CC(F)(F)F + CS(=O)(=O)NCCN                                    exchange of groups with methane                        -5.1           -7.1
NCCNS(=O)(=O)CC(F)(F)F + ClCl -> NCC(Cl)NS(=O)(=O)CC(F)(F)F + Cl                            chlorination of a saturated carbon                     -33.7          -32.5
NCCNS(=O)(=O)CC1CC1 + C -> CCNS(=O)(=O)CC1CC1 + CN                                          exchange of groups with methane                        6.3            3.9
NCCNS(=O)(=O)CC1CC1 + ClCl -> NCC(Cl)NS(=O)(=O)CC1CC1 + Cl                                  chlorination of a saturated carbon                     -32.2          -31.1
NCCNS(=O)(=O)CC=O + CN -> CN=CCS(=O)(=O)NCCN + O                                            imine formation with methylamine                       -5.7           -4.6
NCCNS(=O)(=O)CC=O + OO -> NCCNS(=O)(=O)CC(=O)O + O                                          oxidation of the C(=O)-H group with hydrogen peroxide  -87.6          -85.9
NCCNS(=O)(=O)CCN + ClCl -> NCCS(=O)(=O)NCC(N)Cl + Cl                                        chlorination of a saturated carbon                     -33.7          -33.0
NCCNS(=O)(=O)CCN + C -> CCS(=O)(=O)NCCN + CN                                                exchange of groups with methane                        4.6            2.3